Conformers (computed, isolated molecules, atoms numbered as in the SMILES, hydrogens last, machine-learned potential, ±0.4 kJ/mol)

O=C(O)/C=C\CC1CC1:

| conformer | shape | relative energy (kJ/mol) |
| --- | --- | --- |
| 1 | O1-C2-O3-H10 0°; O1-C2-C4-C5 9°; C4-C5-C6-C7 -108°; C5-C6-C7-C8 83° | 0.0 |
| 2 | O1-C2-O3-H10 0°; O1-C2-C4-C5 10°; C4-C5-C6-C7 -95°; C5-C6-C7-C8 -80° | 1.7 |
| 3 | O1-C2-O3-H10 0°; O1-C2-C4-C5 7°; C4-C5-C6-C7 -101°; C5-C6-C7-C8 44° | 6.0 |
| 4 | O1-C2-O3-H10 1°; O1-C2-C4-C5 -173°; C4-C5-C6-C7 -112°; C5-C6-C7-C8 84° | 6.6 |

19
O=C(O)/C=C\CC1CC1 conformer 1, 0.0 kJ/mol
O 0.315 1.350 -1.795
C 1.161 1.807 -1.063
O 1.754 2.995 -1.316
C 1.688 1.224 0.185
C 1.422 -0.010 0.632
C 0.545 -1.051 0.013
C -0.731 -1.219 0.807
C -1.862 -0.264 0.557
C -1.967 -1.696 0.102
H 1.358 3.319 -2.135
H 2.345 1.871 0.748
H 1.880 -0.286 1.577
H 0.298 -0.783 -1.011
H 1.089 -1.999 -0.002
H -0.602 -1.553 1.828
H -2.466 0.044 1.396
H -1.704 0.488 -0.202
H -1.887 -1.888 -0.958
H -2.638 -2.351 0.635

19
O=C(O)/C=C\CC1CC1 conformer 2, 1.7 kJ/mol
O 1.855 -1.803 0.080
C 2.509 -0.822 0.339
O 3.859 -0.860 0.407
C 2.008 0.538 0.602
C 0.717 0.844 0.785
C -0.455 -0.088 0.764
C -1.101 -0.106 -0.603
C -2.046 0.998 -0.986
C -2.569 -0.389 -0.717
H 4.107 -1.773 0.215
H 2.760 1.312 0.643
H 0.487 1.892 0.942
H -1.192 0.263 1.490
H -0.153 -1.095 1.037
H -0.470 -0.500 -1.388
H -2.041 1.348 -2.007
H -2.247 1.759 -0.246
H -2.912 -0.972 -1.557
H -3.116 -0.548 0.201

19
O=C(O)/C=C\CC1CC1 conformer 3, 6.0 kJ/mol
O -1.865 -1.527 -0.247
C -1.689 -0.982 -1.309
O -2.644 -0.955 -2.267
C -0.483 -0.264 -1.763
C 0.678 -0.222 -1.096
C 1.015 -0.872 0.208
C 0.963 0.078 1.391
C -0.157 1.057 1.554
C 1.234 1.551 1.254
H -3.398 -1.434 -1.901
H -0.578 0.240 -2.713
H 1.472 0.353 -1.559
H 2.032 -1.265 0.127
H 0.341 -1.703 0.398
H 1.321 -0.372 2.307
H -0.552 1.213 2.547
H -0.886 1.116 0.760
H 1.784 2.039 2.043
H 1.413 1.950 0.267

19
O=C(O)/C=C\CC1CC1 conformer 4, 6.6 kJ/mol
O -0.846 0.248 3.740
C -0.747 0.093 2.547
O -0.340 -1.085 2.022
C -1.045 1.162 1.578
C -1.104 1.105 0.240
C -0.863 -0.039 -0.692
C 0.385 0.198 -1.512
C 1.714 -0.167 -0.920
C 1.139 -0.982 -2.049
H -0.191 -1.661 2.783
H -1.253 2.100 2.073
H -1.343 2.043 -0.253
H -0.770 -0.976 -0.152
H -1.723 -0.121 -1.362
H 0.366 1.080 -2.140
H 2.562 0.464 -1.135
H 1.704 -0.604 0.067
H 0.756 -1.964 -1.814
H 1.599 -0.894 -3.022

O=C(O)/C=C/C[C@H]1CO1:

| conformer | shape | relative energy (kJ/mol) |
| --- | --- | --- |
| 1 | O1-C2-O3-H10 0°; O1-C2-C4-C5 -1°; C4-C5-C6-C7 10°; C5-C6-C7-C8 -146° | 0.0 |
| 2 | O1-C2-O3-H10 0°; O1-C2-C4-C5 0°; C4-C5-C6-C7 117°; C5-C6-C7-C8 90° | 0.6 |
| 3 | O1-C2-O3-H10 0°; O1-C2-C4-C5 0°; C4-C5-C6-C7 -122°; C5-C6-C7-C8 -143° | 0.6 |
| 4 | O1-C2-O3-H10 0°; O1-C2-C4-C5 0°; C4-C5-C6-C7 127°; C5-C6-C7-C8 -25° | 0.9 |
| 5 | O1-C2-O3-H10 0°; O1-C2-C4-C5 0°; C4-C5-C6-C7 -5°; C5-C6-C7-C8 91° | 1.0 |

17
O=C(O)/C=C/C[C@H]1CO1 conformer 1, 0.0 kJ/mol
O 0.450 1.484 -3.200
C 0.819 1.658 -2.065
O 1.667 2.651 -1.723
C 0.427 0.858 -0.888
C -0.423 -0.160 -1.034
C -0.906 -1.042 0.074
C -0.533 -0.560 1.443
C -0.222 -1.488 2.526
O 0.821 -0.786 1.844
H 1.870 3.121 -2.540
H 0.862 1.127 0.063
H -0.789 -0.369 -2.033
H -1.995 -1.128 0.009
H -0.509 -2.050 -0.073
H -0.905 0.423 1.713
H -0.379 -1.185 3.553
H -0.255 -2.553 2.332

17
O=C(O)/C=C/C[C@H]1CO1 conformer 2, 0.6 kJ/mol
O -1.832 -1.435 2.245
C -1.041 -0.581 2.556
O -0.738 -0.304 3.843
C -0.287 0.285 1.628
C -0.456 0.160 0.311
C 0.257 0.976 -0.717
C 1.122 0.109 -1.592
C 0.599 -0.492 -2.817
O 1.464 0.648 -2.867
H -1.273 -0.904 4.378
H 0.387 1.011 2.059
H -1.149 -0.598 -0.039
H -0.467 1.479 -1.361
H 0.868 1.743 -0.239
H 1.944 -0.395 -1.093
H 1.030 -1.409 -3.193
H -0.428 -0.294 -3.100

17
O=C(O)/C=C/C[C@H]1CO1 conformer 3, 0.6 kJ/mol
O -2.431 1.802 -1.545
C -1.783 2.246 -0.632
O -1.852 3.542 -0.256
C -0.833 1.494 0.210
C -0.618 0.196 -0.007
C 0.329 -0.644 0.787
C 1.378 -1.260 -0.098
C 1.880 -2.611 0.138
O 0.936 -2.351 -0.907
H -2.487 3.959 -0.851
H -0.333 2.038 1.000
H -1.151 -0.286 -0.819
H 0.808 -0.046 1.564
H -0.221 -1.454 1.270
H 2.021 -0.562 -0.625
H 2.870 -2.884 -0.202
H 1.487 -3.178 0.973

17
O=C(O)/C=C/C[C@H]1CO1 conformer 4, 0.9 kJ/mol
O -1.146 1.923 -2.126
C -0.365 2.269 -1.276
O -0.131 3.569 -0.992
C 0.442 1.381 -0.418
C 0.352 0.056 -0.544
C 1.136 -0.914 0.276
C 0.282 -1.959 0.951
C -1.130 -1.748 1.259
O -0.731 -2.567 0.152
H -0.696 4.078 -1.586
H 1.098 1.849 0.302
H -0.326 -0.349 -1.286
H 1.845 -1.436 -0.374
H 1.719 -0.389 1.034
H 0.832 -2.665 1.565
H -1.584 -2.286 2.081
H -1.597 -0.812 0.983

O=C(O)/C=C\C[C@H]1CO1:

| conformer | shape | relative energy (kJ/mol) |
| --- | --- | --- |
| 1 | O1-C2-O3-H10 0°; O1-C2-C4-C5 12°; C4-C5-C6-C7 -93°; C5-C6-C7-C8 -141° | 0.0 |
| 2 | O1-C2-O3-H10 0°; O1-C2-C4-C5 4°; C4-C5-C6-C7 136°; C5-C6-C7-C8 -28° | 0.6 |
| 3 | O1-C2-O3-H10 0°; O1-C2-C4-C5 -10°; C4-C5-C6-C7 100°; C5-C6-C7-C8 -33° | 1.0 |
| 4 | O1-C2-O3-H10 0°; O1-C2-C4-C5 -10°; C4-C5-C6-C7 87°; C5-C6-C7-C8 88° | 2.4 |
| 5 | O1-C2-O3-H10 1°; O1-C2-C4-C5 -169°; C4-C5-C6-C7 -99°; C5-C6-C7-C8 -141° | 6.9 |

17
O=C(O)/C=C\C[C@H]1CO1 conformer 1, 0.0 kJ/mol
O 0.932 -1.965 -0.653
C 1.179 -1.948 0.529
O 1.943 -2.895 1.115
C 0.736 -0.943 1.512
C -0.200 -0.018 1.267
C -0.961 0.185 -0.007
C -0.266 1.196 -0.881
C -1.019 2.172 -1.661
O -0.360 2.557 -0.449
H 2.199 -3.504 0.411
H 1.213 -0.992 2.480
H -0.418 0.682 2.065
H -1.957 0.562 0.228
H -1.049 -0.747 -0.560
H 0.721 0.909 -1.225
H -2.101 2.165 -1.607
H -0.589 2.585 -2.564

17
O=C(O)/C=C\C[C@H]1CO1 conformer 2, 0.6 kJ/mol
O 2.011 -1.137 -1.240
C 1.468 -1.857 -0.437
O 1.654 -3.196 -0.440
C 0.549 -1.466 0.648
C 0.108 -0.223 0.874
C 0.444 1.022 0.120
C -0.763 1.882 -0.156
C -2.111 1.337 -0.289
O -1.712 2.028 0.902
H 2.260 -3.377 -1.169
H 0.221 -2.275 1.285
H -0.570 -0.083 1.708
H 1.137 1.611 0.730
H 0.956 0.794 -0.811
H -0.546 2.811 -0.671
H -2.264 0.272 -0.164
H -2.843 1.857 -0.892

17
O=C(O)/C=C\C[C@H]1CO1 conformer 3, 1.0 kJ/mol
O -1.304 -0.345 1.649
C -1.269 0.834 1.392
O -2.165 1.706 1.904
C -0.312 1.526 0.509
C 0.795 0.966 0.005
C 1.298 -0.423 0.239
C 0.974 -1.361 -0.899
C -0.241 -1.252 -1.696
O 1.022 -0.815 -2.220
H -2.755 1.184 2.462
H -0.549 2.555 0.282
H 1.398 1.582 -0.650
H 2.384 -0.381 0.341
H 0.881 -0.843 1.152
H 1.432 -2.341 -0.818
H -0.943 -0.456 -1.483
H -0.646 -2.137 -2.169

17
O=C(O)/C=C\C[C@H]1CO1 conformer 4, 2.4 kJ/mol
O 1.236 -0.248 -1.930
C 0.080 -0.346 -2.264
O -0.295 -0.371 -3.561
C -1.091 -0.443 -1.375
C -1.011 -0.631 -0.052
C 0.234 -0.757 0.774
C 0.719 0.605 1.203
C 0.230 1.232 2.429
O 1.531 0.639 2.374
H 0.518 -0.300 -4.076
H -2.055 -0.369 -1.857
H -1.950 -0.674 0.489
H 1.024 -1.247 0.212
H 0.022 -1.339 1.671
H 1.070 1.242 0.400
H -0.485 0.698 3.044
H 0.223 2.310 2.519

O=C(O)/C=C\CCc1ccccc1:

| conformer | shape | relative energy (kJ/mol) |
| --- | --- | --- |
| 1 | O1-C2-O3-H14 0°; O1-C2-C4-C5 11°; C4-C5-C6-C7 -87°; C5-C6-C7-C8 179°; C6-C7-C8-C9 -81° | 0.0 |
| 2 | O1-C2-O3-H14 0°; O1-C2-C4-C5 -8°; C4-C5-C6-C7 90°; C5-C6-C7-C8 59°; C6-C7-C8-C9 -100° | 1.3 |
| 3 | O1-C2-O3-H14 0°; O1-C2-C4-C5 11°; C4-C5-C6-C7 -93°; C5-C6-C7-C8 -59°; C6-C7-C8-C9 -78° | 1.3 |
| 4 | O1-C2-O3-H14 1°; O1-C2-C4-C5 -4°; C4-C5-C6-C7 -115°; C5-C6-C7-C8 61°; C6-C7-C8-C9 -119° | 1.5 |
| 5 | O1-C2-O3-H14 0°; O1-C2-C4-C5 4°; C4-C5-C6-C7 169°; C5-C6-C7-C8 62°; C6-C7-C8-C9 67° | 4.4 |

O=C(O)/C=C/C[N+](=O)[O-]:

| conformer | shape | relative energy (kJ/mol) |
| --- | --- | --- |
| 1 | O1-C2-O3-H10 0°; O1-C2-C4-C5 -2°; C4-C5-C6-N7 122°; C5-C6-N7-O8 -123° | 0.0 |
| 2 | O1-C2-O3-H10 0°; O1-C2-C4-C5 0°; C4-C5-C6-N7 0°; C5-C6-N7-O8 -90° | 0.3 |
| 3 | O1-C2-O3-H10 0°; O1-C2-C4-C5 180°; C4-C5-C6-N7 0°; C5-C6-N7-O8 -88° | 3.2 |
| 4 | O1-C2-O3-H10 180°; O1-C2-C4-C5 0°; C4-C5-C6-N7 0°; C5-C6-N7-O8 87° | 21.7 |
| 5 | O1-C2-O3-H10 -180°; O1-C2-C4-C5 3°; C4-C5-C6-N7 -121°; C5-C6-N7-O8 117° | 24.6 |

14
O=C(O)/C=C/C[N+](=O)[O-] conformer 1, 0.0 kJ/mol
O 0.238 2.323 -1.546
C 0.216 2.185 -0.351
O 0.159 3.219 0.511
C 0.243 0.892 0.369
C 0.261 -0.250 -0.317
C 0.308 -1.581 0.352
N -0.876 -2.407 -0.064
O -1.603 -2.829 0.819
O -1.019 -2.597 -1.260
H 0.134 4.021 -0.026
H 0.245 0.920 1.449
H 0.246 -0.228 -1.399
H 1.176 -2.154 0.029
H 0.272 -1.513 1.433

14
O=C(O)/C=C/C[N+](=O)[O-] conformer 2, 0.3 kJ/mol
O -2.562 0.091 -1.284
C -1.736 0.866 -0.873
O -1.877 2.201 -0.949
C -0.456 0.498 -0.229
C -0.154 -0.789 -0.080
C 1.088 -1.330 0.545
N 1.980 -0.226 1.002
O 2.802 0.193 0.203
O 1.798 0.205 2.129
H -2.728 2.363 -1.377
H 0.190 1.301 0.098
H -0.859 -1.530 -0.437
H 1.660 -1.916 -0.170
H 0.855 -1.926 1.423

14
O=C(O)/C=C/C[N+](=O)[O-] conformer 3, 3.2 kJ/mol
O -0.117 -0.291 3.137
C 0.455 0.011 2.122
O 1.713 0.502 2.113
C -0.139 -0.116 0.778
C 0.513 0.229 -0.331
C -0.024 0.128 -1.722
N -1.410 -0.419 -1.723
O -1.528 -1.633 -1.769
O -2.326 0.383 -1.639
H 1.988 0.538 3.037
H -1.145 -0.512 0.769
H 1.520 0.620 -0.260
H 0.578 -0.549 -2.323
H -0.077 1.108 -2.190

14
O=C(O)/C=C/C[N+](=O)[O-] conformer 4, 21.7 kJ/mol
O -1.045 -2.769 -0.134
C 0.002 -2.229 0.089
O 1.101 -2.960 0.373
C 0.199 -0.753 0.078
C -0.837 0.035 -0.197
C -0.812 1.527 -0.250
N 0.553 2.043 0.051
O 1.329 2.145 -0.886
O 0.814 2.284 1.219
H 1.856 -2.383 0.521
H 1.181 -0.349 0.292
H -1.794 -0.429 -0.404
H -1.069 1.885 -1.244
H -1.479 1.955 0.493

O=C(O)/C=C/Cc1ccc(Cl)cc1:

| conformer | shape | relative energy (kJ/mol) |
| --- | --- | --- |
| 1 | O1-C2-O3-H14 0°; O1-C2-C4-C5 0°; C4-C5-C6-C7 0°; C5-C6-C7-C8 -89° | 0.0 |
| 2 | O1-C2-O3-H14 0°; O1-C2-C4-C5 180°; C4-C5-C6-C7 0°; C5-C6-C7-C8 89° | 1.8 |
| 3 | O1-C2-O3-H14 0°; O1-C2-C4-C5 1°; C4-C5-C6-C7 -120°; C5-C6-C7-C8 -116° | 2.0 |
| 4 | O1-C2-O3-H14 0°; O1-C2-C4-C5 1°; C4-C5-C6-C7 -119°; C5-C6-C7-C8 -95° | 2.4 |
| 5 | O1-C2-O3-H14 0°; O1-C2-C4-C5 -179°; C4-C5-C6-C7 -118°; C5-C6-C7-C8 81° | 3.2 |